**Bonds broken and formed (calculated, isolated molecules, 298.15 K, bond dissociation enthalpies in kJ/mol, machine-learned potential, ±2 kJ/mol)**

CS(=O)C1NC(=O)C1CCl + Cl -> ClCl + CC1C(=O)NC1S(C)=O; broken Cl-C in CS(=O)C1NC(=O)C1CCl 351.6, Cl-H in Cl 431.1; formed Cl-Cl in ClCl 242.0, C-H in CC1C(=O)NC1S(C)=O 423.4; ΔH 782.7 - 665.4 = 117.3 kJ/mol

CSC1C(=O)NC1CO + [H][H] -> O=C1NC(CO)C1S + C; broken S-C in CSC1C(=O)NC1CO 308.9, H-H in [H][H] 435.4; formed S-H in O=C1NC(CO)C1S 360.3, C-H in C 438.0; ΔH 744.3 - 798.3 = -54.0 kJ/mol